Effects of one substituent (calculated, gas phase, 298.15 K, ±0.5 kcal/mol):

Addition of hydrogen cyanide to the carbonyl group with C#N

substituent: molecule, product, reaction enthalpy (kcal/mol)
acetamido: CC(=O)NCC(=O)c1cccc(S(C)(=O)=O)c1, CC(=O)NCC(O)(C#N)c1cccc(S(C)(=O)=O)c1, -12.5
aminomethyl: CS(=O)(=O)c1cccc(C(=O)CCN)c1, CS(=O)(=O)c1cccc(C(O)(C#N)CCN)c1, -12.4
amino: CS(=O)(=O)c1cccc(C(=O)CN)c1, CS(=O)(=O)c1cccc(C(O)(C#N)CN)c1, -12.2
methoxy: COCC(=O)c1cccc(S(C)(=O)=O)c1, COCC(O)(C#N)c1cccc(S(C)(=O)=O)c1, -11.9
dimethylamino: CN(C)CC(=O)c1cccc(S(C)(=O)=O)c1, CN(C)CC(O)(C#N)c1cccc(S(C)(=O)=O)c1, -11.5
methoxycarbonyl: COC(=O)CC(=O)c1cccc(S(C)(=O)=O)c1, COC(=O)CC(O)(C#N)c1cccc(S(C)(=O)=O)c1, -11.3
carboxy: CS(=O)(=O)c1cccc(C(=O)CC(=O)O)c1, CS(=O)(=O)c1cccc(C(O)(C#N)CC(=O)O)c1, -11.1
fluoro: CS(=O)(=O)c1cccc(C(=O)CF)c1, CS(=O)(=O)c1cccc(C(O)(C#N)CF)c1, -11.1
mercapto: CS(=O)(=O)c1cccc(C(=O)CS)c1, CS(=O)(=O)c1cccc(C(O)(C#N)CS)c1, -10.8
carbamoyl: CS(=O)(=O)c1cccc(C(=O)CC(N)=O)c1, CS(=O)(=O)c1cccc(C(O)(C#N)CC(N)=O)c1, -10.8
chloro: CS(=O)(=O)c1cccc(C(=O)CCl)c1, CS(=O)(=O)c1cccc(C(O)(C#N)CCl)c1, -10.4
nitro: CS(=O)(=O)c1cccc(C(=O)C[N+](=O)[O-])c1, CS(=O)(=O)c1cccc(C(O)(C#N)C[N+](=O)[O-])c1, -10.1
cyclopropyl: CS(=O)(=O)c1cccc(C(=O)CC2CC2)c1, CS(=O)(=O)c1cccc(C(O)(C#N)CC2CC2)c1, -10.0
vinyl: C=CCC(=O)c1cccc(S(C)(=O)=O)c1, C=CCC(O)(C#N)c1cccc(S(C)(=O)=O)c1, -10.0
acetoxy: CC(=O)OCC(=O)c1cccc(S(C)(=O)=O)c1, CC(=O)OCC(O)(C#N)c1cccc(S(C)(=O)=O)c1, -9.7
bromo: CS(=O)(=O)c1cccc(C(=O)CBr)c1, CS(=O)(=O)c1cccc(C(O)(C#N)CBr)c1, -9.6
methylthio: CSCC(=O)c1cccc(S(C)(=O)=O)c1, CSCC(O)(C#N)c1cccc(S(C)(=O)=O)c1, -9.5
ethynyl: C#CCC(=O)c1cccc(S(C)(=O)=O)c1, C#CCC(O)(C#N)c1cccc(S(C)(=O)=O)c1, -9.4
methylsulfonyl: CS(=O)(=O)CC(=O)c1cccc(S(C)(=O)=O)c1, CS(=O)(=O)CC(O)(C#N)c1cccc(S(C)(=O)=O)c1, -9.4
hydroxy: CS(=O)(=O)c1cccc(C(=O)CO)c1, CS(=O)(=O)c1cccc(C(O)(C#N)CO)c1, -9.1
cyano: CS(=O)(=O)c1cccc(C(=O)CC#N)c1, CS(=O)(=O)c1cccc(C(O)(C#N)CC#N)c1, -8.6
hydroxymethyl: CS(=O)(=O)c1cccc(C(=O)CCO)c1, CS(=O)(=O)c1cccc(C(O)(C#N)CCO)c1, -8.4
ethyl: CCCC(=O)c1cccc(S(C)(=O)=O)c1, CCCC(O)(C#N)c1cccc(S(C)(=O)=O)c1, -8.2
methyl: CCC(=O)c1cccc(S(C)(=O)=O)c1, CCC(O)(C#N)c1cccc(S(C)(=O)=O)c1, -8.2
H: CC(=O)c1cccc(S(C)(=O)=O)c1, CC(O)(C#N)c1cccc(S(C)(=O)=O)c1, -7.5
trifluoromethyl: CS(=O)(=O)c1cccc(C(=O)CC(F)(F)F)c1, CS(=O)(=O)c1cccc(C(O)(C#N)CC(F)(F)F)c1, -7.3
isopropyl: CC(C)CC(=O)c1cccc(S(C)(=O)=O)c1, CC(C)CC(O)(C#N)c1cccc(S(C)(=O)=O)c1, -6.4
tert-butyl: CC(C)(C)CC(=O)c1cccc(S(C)(=O)=O)c1, CC(C)(C)CC(O)(C#N)c1cccc(S(C)(=O)=O)c1, -6.1

Bond dissociation enthalpy

substituent: molecule, product, bond dissociation enthalpy (kcal/mol)
carbamoyl: COC(O)C(=O)CC(N)=O, CO[CH]C(=O)CC(N)=O + [OH], 86.2
hydroxy: COC(O)C(=O)CO, CO[CH]C(=O)CO + [OH], 86.6
dihydroxyboryl: COC(O)C(=O)CB(O)O, CO[CH]C(=O)CB(O)O + [OH], 87.7
tert-butyl: COC(O)C(=O)CC(C)(C)C, CO[CH]C(=O)CC(C)(C)C + [OH], 88.1
H: COC(O)C(C)=O, CO[CH]C(C)=O + [OH], 88.4
isopropyl: COC(O)C(=O)CC(C)C, CO[CH]C(=O)CC(C)C + [OH], 88.6
2-thienyl: COC(O)C(=O)Cc1cccs1, CO[CH]C(=O)Cc1cccs1 + [OH], 88.7

Proton affinity

substituent: molecule, product, proton affinity (kcal/mol)
cyano: N#CN1CCN(S)CC1, N#CN1CC[NH+](S)CC1, 203.9
nitro: O=[N+]([O-])N1CCN(S)CC1, O=[N+]([O-])N1CC[NH+](S)CC1, 204.3
formyl: O=CN1CCN(S)CC1, O=CN1CC[NH+](S)CC1, 207.7
trifluoromethyl: FC(F)(F)N1CCN(S)CC1, FC(F)(F)N1CC[NH+](S)CC1, 208.0
fluoro: FN1CCN(S)CC1, FN1CC[NH+](S)CC1, 208.3
carboxy: O=C(O)N1CCN(S)CC1, O=C(O)N1CC[NH+](S)CC1, 210.0
chloro: SN1CCN(Cl)CC1, S[NH+]1CCN(Cl)CC1, 210.3
acetyl: CC(=O)N1CCN(S)CC1, CC(=O)N1CC[NH+](S)CC1, 210.5
bromo: SN1CCN(Br)CC1, S[NH+]1CCN(Br)CC1, 210.9
ethynyl: C#CN1CCN(S)CC1, C#CN1CC[NH+](S)CC1, 211.2
mercapto: SN1CCN(S)CC1, SN1CC[NH+](S)CC1, 212.0
methoxycarbonyl: COC(=O)N1CCN(S)CC1, COC(=O)N1CC[NH+](S)CC1, 212.2
methylsulfonyl: CS(=O)(=O)N1CCN(S)CC1, CS(=O)(=O)N1CC[NH+](S)CC1, 212.7
vinyl: C=CN1CCN(S)CC1, C=CN1CC[NH+](S)CC1, 213.6
methylthio: CSN1CCN(S)CC1, CSN1CC[NH+](S)CC1, 213.9
acetoxy: CC(=O)ON1CCN(S)CC1, CC(=O)ON1CC[NH+](S)CC1, 214.0
hydroxy: ON1CCN(S)CC1, ON1CC[NH+](S)CC1, 214.1
methoxy: CON1CCN(S)CC1, CON1CC[NH+](S)CC1, 214.1
amino: NN1CCN(S)CC1, NN1CC[NH+](S)CC1, 214.5
carbamoyl: NC(=O)N1CCN(S)CC1, NC(=O)N1CC[NH+](S)CC1, 214.9
phenyl: SN1CCN(c2ccccc2)CC1, S[NH+]1CCN(c2ccccc2)CC1, 215.5
dimethylamino: CN(C)N1CCN(S)CC1, CN(C)N1CC[NH+](S)CC1, 216.7
ethyl: CCN1CCN(S)CC1, CCN1CC[NH+](S)CC1, 217.0
cyclopropyl: SN1CCN(C2CC2)CC1, S[NH+]1CCN(C2CC2)CC1, 217.0
benzyl: SN1CCN(Cc2ccccc2)CC1, S[NH+]1CCN(Cc2ccccc2)CC1, 217.4
isopropyl: CC(C)N1CCN(S)CC1, CC(C)N1CC[NH+](S)CC1, 218.1
methyl: CN1CCN(S)CC1, CN1CC[NH+](S)CC1, 218.3
H: SN1CCNCC1, S[NH+]1CCNCC1, 218.4
hydroxymethyl: OCN1CCN(S)CC1, OCN1CC[NH+](S)CC1, 218.5
tert-butyl: CC(C)(C)N1CCN(S)CC1, CC(C)(C)N1CC[NH+](S)CC1, 218.7
acetamido: CC(=O)NN1CCN(S)CC1, CC(=O)NN1CC[NH+](S)CC1, 222.5